**Enthalpies of isomers of C8H16ClNO2S, calculated (isolated molecules, 298.15 K, ±0.2 kcal/mol)**

isomer	enthalpy above the lowest of these (kcal/mol)
CN[C@H]1CC[C@H](S(C)(=O)=O)[C@@H](Cl)C1	0.0
CN[C@H]1CC[C@H](S(C)(=O)=O)[C@H](Cl)C1	0.1
CN[C@H]1CC[C@@H](S(C)(=O)=O)[C@H](Cl)C1	1.1
CN[C@H]1CC[C@@H](S(C)(=O)=O)[C@@H](Cl)C1	2.0